## Vibrations (calculated, gas phase, harmonic)

### C[C@@H]1N[C@H]2COCC[C@@H]2CS1, C8H15NOS

Vibrational wavenumbers, cm⁻¹: 97, 114, 194, 221, 238, 273, 317, 335, 357, 381, 391, 458, 468, 506, 583, 619, 655, 767, 774, 815, 875, 917, 930, 945, 984, 1017, 1023, 1070, 1085, 1100, 1116, 1124, 1153, 1174, 1184, 1209, 1223, 1249, 1281, 1291, 1317, 1330, 1341, 1348, 1361, 1383, 1395, 1408, 1412, 1425, 1471, 1480, 1488, 1497, 1502, 1508, 1512, 2948, 2986, 2995, 3024, 3029, 3032, 3039, 3064, 3079, 3086, 3096, 3110, 3110, 3134, 3486
Zero-point energy: 6.255 eV
Entropy at 298.15 K (vibrations below 60 cm^-1 counted as 60): 408.5 J/(mol K)
Rotational constants (GHz): 1.824, 0.692, 0.569

### C[C@@H]1N[C@H]2COCC[C@H]2CS1, C8H15NOS

Vibrational wavenumbers, cm⁻¹: 95, 130, 182, 210, 232, 266, 310, 326, 342, 376, 403, 441, 490, 515, 602, 635, 665, 746, 779, 804, 871, 911, 916, 936, 980, 1014, 1018, 1041, 1066, 1090, 1116, 1144, 1151, 1169, 1193, 1216, 1235, 1258, 1267, 1280, 1316, 1339, 1348, 1366, 1369, 1380, 1397, 1405, 1412, 1429, 1475, 1478, 1485, 1501, 1504, 1507, 1516, 2974, 2993, 3001, 3034, 3039, 3040, 3050, 3059, 3084, 3089, 3102, 3110, 3116, 3139, 3503
Zero-point energy: 6.260 eV
Entropy at 298.15 K (vibrations below 60 cm^-1 counted as 60): 408.9 J/(mol K)
Rotational constants (GHz): 1.849, 0.711, 0.582

### C[C@@H]1N[C@@H]2O[C@@](Cl)(S(N)(=O)=O)N(C(F)(F)C(C)(C)C)[C@@]2(Br)[C@H]1C, C12H21BrClF2N3O3S

Vibrational wavenumbers, cm⁻¹: 51, 67, 74, 89, 101, 114, 118, 130, 150, 165, 173, 188, 193, 199, 209, 230, 233, 240, 248, 267, 268, 276, 284, 292, 305, 323, 333, 341, 357, 368, 386, 396, 423, 431, 460, 473, 498, 502, 532, 554, 566, 590, 607, 623, 668, 672, 692, 741, 792, 827, 852, 874, 890, 912, 925, 955, 966, 967, 979, 997, 1028, 1039, 1040, 1045, 1064, 1090, 1093, 1098, 1110, 1132, 1136, 1154, 1157, 1189, 1218, 1230, 1251, 1268, 1279, 1280, 1292, 1321, 1328, 1344, 1379, 1381, 1407, 1414, 1415, 1420, 1423, 1440, 1445, 1488, 1490, 1491, 1498, 1499, 1502, 1510, 1510, 1517, 1520, 1534, 1601, 3040, 3041, 3048, 3051, 3052, 3057, 3070, 3104, 3117, 3119, 3122, 3122, 3127, 3128, 3141, 3145, 3166, 3205, 3475, 3532, 3645
Zero-point energy: 9.467 eV
Entropy at 298.15 K (vibrations below 60 cm^-1 counted as 60): 672.1 J/(mol K)
Rotational constants (GHz): 0.270, 0.195, 0.166